## Enthalpies of isomers (calculated, gas phase, 298.15 K)

### C10H10BrNO2 (±0.01 eV)

isomer: ΔH relative to the lowest isomer listed (eV)
- COc1ccc(CC(=O)/N=C\Br)cc1: 0.000
- COc1ccc(CC(=O)/N=C/Br)cc1: 0.074

### C7H10O5 (±0.02 eV)

- CC(=O)O[C@@H]1CO[C@@H](C(=O)O)C1: 0.000
- COC(=O)C(=O)CC(=O)CCO: 0.909

### C11H12N4O3 (±0.03 eV)

- N#CC[C@@H](N)C(=O)NCc1ccc([N+](=O)[O-])cc1: 0.000
- NCc1ccccc1OCn1ccnc1[N+](=O)[O-]: 1.310
- COC#Cc1cnn([C@@H](CCO)c2ncno2)c1: 2.130

### C8H16N2O3 (±0.01 eV)

- COC(=O)[C@@H](N)[C@H]1CNCCCO1: 0.000
- COC(=O)[C@@H](N)[C@@H]1CNCCCO1: 0.067